Reaction energies, computed (gas phase, 298.15 K, ±0.7 kcal/mol):

reaction: type | reaction enthalpy (kcal/mol) | Gibbs energy of reaction (kcal/mol)
N#CCN(C(=O)O)c1ccccc1 + water, O ⇌ NC(=O)CN(C(=O)O)c1ccccc1: addition of water to the C≡N bond | -22.8 | -10.3
N#CCN(C(=O)O)c1ccccc1 + nitric acid, O[N+](=O)[O-] ⇌ N#CCN(C(=O)O)c1cccc([N+](=O)[O-])c1 + water, O: nitration of the aromatic ring with nitric acid | -29.0 | -27.2
CC(C)(C)CC=CCN + water, O ⇌ CC(C)(C)CCC(O)CN: addition of water to the C=C bond | -12.3 | -0.5
CC(C)(C)CC=CCN + hydrogen, [H][H] ⇌ CC(C)(C)CCCCN: hydrogenation of the C=C bond | -27.0 | -18.2
COc1nc(Cc2ccccc2)co1 + chlorine, ClCl ⇌ COc1nc(Cc2ccc(Cl)cc2)co1 + hydrogen chloride, Cl: chlorination of the aromatic ring | -28.8 | -28.1
COc1nc(Cc2ccccc2)co1 + chlorine, ClCl ⇌ ClCOc1nc(Cc2ccccc2)co1 + hydrogen chloride, Cl: chlorination of a saturated carbon | -27.3 | -26.3
CCOC(=O)NCOC(C)=O + chlorine, ClCl ⇌ CCOC(=O)NC(Cl)OC(C)=O + hydrogen chloride, Cl: chlorination of a saturated carbon | -26.7 | -26.0
CCOC(=O)NCOC(C)=O + chlorine, ClCl ⇌ CCOC(=O)NCOC(=O)CCl + hydrogen chloride, Cl: chlorination of a saturated carbon | -20.6 | -19.9
C1=C(C2CO2)C1 + hydrogen bromide, Br ⇌ BrC1CC1C1CO1: addition of hydrogen bromide to the C=C bond | -39.8 | -28.4
C1=C(C2CO2)C1 + water, O ⇌ OC1CC1C1CO1: addition of water to the C=C bond | -33.3 | -20.8
O=CCNc1cccc(Cc2ccccc2)c1 + methylamine, CN ⇌ CN=CCNc1cccc(Cc2ccccc2)c1 + water, O: imine formation with methylamine | -5.7 | -4.1
O=CCNc1cccc(Cc2ccccc2)c1 + methane, C ⇌ Cc1cccc(NCC=O)c1 + toluene, Cc1ccccc1: exchange of groups with methane | 3.0 | -1.0
CSc1cccc(C(=O)OCC=O)c1 + chlorine, ClCl ⇌ CSc1ccc(Cl)c(C(=O)OCC=O)c1 + hydrogen chloride, Cl: chlorination of the aromatic ring | -23.6 | -22.9
CSc1cccc(C(=O)OCC=O)c1 + chlorine, ClCl ⇌ O=CCOC(=O)c1cccc(SCCl)c1 + hydrogen chloride, Cl: chlorination of a saturated carbon | -25.9 | -25.2
NC(=O)COC(=O)NCF + water, O ⇌ ammonia, N + O=C(O)COC(=O)NCF: hydrolysis of the C(=O)-N bond | 2.6 | 2.3
NC(=O)COC(=O)NCF + methane, C ⇌ acetamide, CC(N)=O + COC(=O)NCF: exchange of groups with methane | 3.3 | -0.9